## Electron affinities of radicals, calculated (gas phase, 298.15 K, ±0.019 eV)

radical: anion; electron affinity (eV)
- N#C[C](O)CCN: N#C[C-](O)CCN; 0.978
- C[C](F)C(=O)O: C[C-](F)C(=O)O; 1.508
- [CH2]C(=O)CCO[SiH3]: [CH2-]C(=O)CCO[SiH3]; 2.044
- CC(=O)[CH]CO[SiH3]: CC(=O)[CH-]CO[SiH3]; 2.076
- N#CC([O])CCN: N#CC([O-])CCN; 2.989
- CC(F)C([O])=O: CC(F)C(=O)[O-]; 3.729